Computed isomers (gas phase, 298.15 K)

C5H3BrF3N (±1.9 kJ/mol):

| isomer | ΔH relative to the lowest isomer listed (kJ/mol) |
| --- | --- |
| FC(F)(F)c1c[nH]c(Br)c1 | 0.0 |
| FC(F)(F)c1ccc(Br)[nH]1 | 8.4 |
| FC(F)(F)n1cccc1Br | 34.7 |

C7H12O2 (±0.8 kJ/mol):

| isomer | ΔH relative to the lowest isomer listed (kJ/mol) |
| --- | --- |
| COC/C(C)=C\C(C)=O | 0.0 |
| COC/C(C)=C/C(C)=O | 1.0 |

C12H14O (±2 kJ/mol):

| isomer | ΔH relative to the lowest isomer listed (kJ/mol) |
| --- | --- |
| CC(=O)[C@@H]1CCCc2ccccc21 | 0.0 |
| c1ccc2c(c1)CC[C@@H]1OCC[C@H]21 | 26.4 |
| c1ccc2c(c1)C[C@@H]1COCC[C@H]21 | 39.2 |

C17H24N2S2 (±1.3 kJ/mol):

| isomer | ΔH relative to the lowest isomer listed (kJ/mol) |
| --- | --- |
| CSc1cccc(C#N)c1CS[C@@H]1CCCC[C@@H]1N(C)C | 0.0 |
| CSc1cccc(C#N)c1CS[C@@H]1CCCC[C@H]1N(C)C | 1.5 |

C12H14NO4P (±1.2 kJ/mol):

| isomer | ΔH relative to the lowest isomer listed (kJ/mol) |
| --- | --- |
| CP(C)COC(=O)/C=C/c1ccc([N+](=O)[O-])cc1 | 0.0 |
| CP(C)COC(=O)/C=C\c1ccc([N+](=O)[O-])cc1 | 16.4 |

C12H14O2 (±1 kJ/mol):

| isomer | ΔH relative to the lowest isomer listed (kJ/mol) |
| --- | --- |
| Cc1ccc([C@@H]2C(=O)OC[C@H]2C)cc1 | 0.0 |
| Cc1ccc([C@@H]2C(=O)OC[C@@H]2C)cc1 | 4.8 |

C13H24S2 (±1 kJ/mol):

| isomer | ΔH relative to the lowest isomer listed (kJ/mol) |
| --- | --- |
| CC(C)[C@@H]1CCC[C@H]2CSCS[C@@H]2CC1 | 0.0 |
| CC(C)[C@@H]1CCC[C@@H]2CSCS[C@H]2CC1 | 4.3 |
| CC(C)[C@@H]1CCC[C@H]2CSCS[C@H]2CC1 | 9.3 |
| CC(C)[C@@H]1CCC[C@@H]2CSCS[C@@H]2CC1 | 13.0 |

C4H4BrN (±0.7 kJ/mol):

| isomer | ΔH relative to the lowest isomer listed (kJ/mol) |
| --- | --- |
| N#C[C@@H]1C[C@H]1Br | 0.0 |
| N#C[C@@H]1C[C@@H]1Br | 4.8 |